Conformers of CC(=O)O[C@@H]1C[C@H](C(C)C)CCC1=O (calculated, gas phase, atoms numbered as in the SMILES, hydrogens last, ±0.4 kJ/mol)

{"conformer": "1", "shape": "C1-C2-O4-C5 -172°; C2-O4-C5-C6 -166°; C6-C7-C8-C9 -57°", "relative_energy_kj_per_mol": 0.0}
{"conformer": "2", "shape": "C1-C2-O4-C5 -173°; C2-O4-C5-C6 -165°; C6-C7-C8-C9 57°", "relative_energy_kj_per_mol": 0.4}
{"conformer": "3", "shape": "C1-C2-O4-C5 -180°; C2-O4-C5-C6 -87°; C6-C7-C8-C9 -180°", "relative_energy_kj_per_mol": 6.9}
{"conformer": "4", "shape": "C1-C2-O4-C5 180°; C2-O4-C5-C6 -86°; C6-C7-C8-C9 -66°", "relative_energy_kj_per_mol": 6.9}
{"conformer": "5", "shape": "C1-C2-O4-C5 175°; C2-O4-C5-C6 71°; C6-C7-C8-C9 167°", "relative_energy_kj_per_mol": 10.1}